Calculated conformers (gas phase, atoms numbered as in the SMILES, hydrogens last, ±0.1 kcal/mol)

O=C(c1cc2ccccc2c2ccccc12)[C@@H]1CCCNC1:

conformer  shape                                                       ΔE (kcal/mol)
1          O1-C2-C3-C4 -125°; O1-C2-C17-C18 -1°; C2 on C17 axial       0.00
2          O1-C2-C3-C4 136°; O1-C2-C17-C18 107°; C2 on C17 equatorial  0.92
3          O1-C2-C3-C4 141°; O1-C2-C17-C18 66°; C2 on C17 equatorial   1.13
4          O1-C2-C3-C4 71°; O1-C2-C17-C18 -10°; C2 on C17 axial        1.16
5          O1-C2-C3-C4 53°; O1-C2-C17-C18 42°; C2 on C17 equatorial    1.37

NCCBS:

conformer  shape                                                                      ΔE (kcal/mol)
1          H6-N1-C2-C3 -176°; N1-C2-C3-B4 -71°; C2-C3-B4-S5 -12°; C3-B4-S5-H13 -179°  0.00
2          H6-N1-C2-C3 -59°; N1-C2-C3-B4 69°; C2-C3-B4-S5 12°; C3-B4-S5-H13 178°      0.26
3          H6-N1-C2-C3 -174°; N1-C2-C3-B4 65°; C2-C3-B4-S5 0°; C3-B4-S5-H13 172°      0.54
4          H6-N1-C2-C3 178°; N1-C2-C3-B4 -50°; C2-C3-B4-S5 -79°; C3-B4-S5-H13 177°    0.96
5          H6-N1-C2-C3 -66°; N1-C2-C3-B4 65°; C2-C3-B4-S5 148°; C3-B4-S5-H13 178°     0.97

CCn1cc(S(N)(=O)=O)cn1:

conformer  shape                                                     ΔE (kcal/mol)
1          C1-C2-N3-C4 -106°; C4-C5-S6-N7 -108°; C5-S6-N7-H18 -128°  0.00
2          C1-C2-N3-C4 -99°; C4-C5-S6-N7 -102°; C5-S6-N7-H18 110°    0.03
3          C1-C2-N3-C4 104°; C4-C5-S6-N7 98°; C5-S6-N7-H18 67°       0.05
4          C1-C2-N3-C4 101°; C4-C5-S6-N7 -114°; C5-S6-N7-H18 102°    0.07
5          C1-C2-N3-C4 -106°; C4-C5-S6-N7 99°; C5-S6-N7-H18 67°      0.14

C#CC/C(O)=C/C(=O)CC(C)(C)C:

conformer  shape                                                                                                                         ΔE (kcal/mol)
1          C2-C3-C4-O5 177°; C3-C4-O5-H17 180°; C4-C6-C7-O8 0°; C6-C7-C9-C10 91°; C7-C9-C10-C11 178°; hydrogen bond O5-H···O8 1.63 Å     0.00
2          C2-C3-C4-O5 179°; C3-C4-O5-H17 180°; C4-C6-C7-O8 0°; C6-C7-C9-C10 98°; C7-C9-C10-C11 -58°; hydrogen bond O5-H···O8 1.63 Å     0.01
3          C2-C3-C4-O5 -180°; C3-C4-O5-H17 -180°; C4-C6-C7-O8 0°; C6-C7-C9-C10 178°; C7-C9-C10-C11 -61°; hydrogen bond O5-H···O8 1.65 Å  0.69
4          C2-C3-C4-O5 71°; C3-C4-O5-H17 -179°; C4-C6-C7-O8 2°; C6-C7-C9-C10 97°; C7-C9-C10-C11 -57°; hydrogen bond O5-H···O8 1.64 Å     1.73

CS(=O)(=O)COC(=O)[C@@H](N)F:

conformer  shape                                                                                        ΔE (kcal/mol)
1          C1-S2-C5-O6 60°; S2-C5-O6-C7 -100°; C5-O6-C7-O8 -2°; O6-C7-C9-N10 147°; C7-C9-N10-H18 177°   0.00
2          C1-S2-C5-O6 -67°; S2-C5-O6-C7 97°; C5-O6-C7-O8 -3°; O6-C7-C9-N10 145°; C7-C9-N10-H18 51°     0.26
3          C1-S2-C5-O6 59°; S2-C5-O6-C7 89°; C5-O6-C7-O8 19°; O6-C7-C9-N10 72°; C7-C9-N10-H18 54°       1.24
4          C1-S2-C5-O6 -59°; S2-C5-O6-C7 -168°; C5-O6-C7-O8 -2°; O6-C7-C9-N10 145°; C7-C9-N10-H18 176°  1.87
5          C1-S2-C5-O6 -111°; S2-C5-O6-C7 71°; C5-O6-C7-O8 11°; O6-C7-C9-N10 59°; C7-C9-N10-H18 177°    2.15

O=C1OC[C@@H](c2ccc(C(F)(F)F)cc2)[C@@H]1F:

conformer  shape                                  ΔE (kcal/mol)
1          C4-C5-C6-C7 -124°; C8-C9-C10-F11 -29°  0.00
2          C4-C5-C6-C7 32°; C8-C9-C10-F11 89°     0.13